Calculated vibrations (gas phase, harmonic)

COC(=O)/C=C\CSC, C6H10O2S:

Harmonic vibrations (cm^-1): 33, 69, 90, 133, 161, 170, 190, 240, 257, 332, 372, 423, 530, 661, 731, 736, 783, 843, 883, 916, 983, 993, 1016, 1042, 1062, 1186, 1192, 1217, 1248, 1258, 1286, 1359, 1439, 1467, 1473, 1482, 1493, 1496, 1508, 1690, 1770, 3046, 3065, 3076, 3135, 3146, 3152, 3155, 3171, 3180, 3203
Zero-point energy: 404.0 kJ/mol
Entropy at 298.15 K (vibrations below 60 cm^-1 counted as 60): 430.0 J/(mol K)
Rotational constants (GHz): 3.033, 0.688, 0.627

COC(=O)/C=C/C[N+](=O)[O-], C5H7NO4:

Harmonic vibrations (cm^-1): 22, 34, 81, 102, 143, 155, 220, 282, 318, 362, 445, 491, 638, 684, 737, 774, 872, 917, 949, 983, 1018, 1052, 1130, 1186, 1198, 1221, 1250, 1302, 1339, 1370, 1405, 1479, 1481, 1497, 1508, 1620, 1718, 1789, 3068, 3091, 3151, 3175, 3185, 3196, 3200
Zero-point energy: 334.0 kJ/mol
Entropy at 298.15 K (vibrations below 60 cm^-1 counted as 60): 428.0 J/(mol K)
Rotational constants (GHz): 4.077, 0.487, 0.463

COC(=O)/C=C/Cc1ccc(C#N)cc1, C12H11NO2:

Harmonic vibrations (cm^-1): 27, 34, 37, 94, 100, 144, 154, 154, 194, 231, 249, 318, 336, 396, 408, 413, 457, 535, 548, 590, 655, 689, 696, 737, 776, 825, 847, 856, 867, 952, 956, 977, 990, 1001, 1019, 1042, 1061, 1127, 1186, 1199, 1203, 1206, 1219, 1227, 1236, 1311, 1319, 1342, 1349, 1380, 1443, 1477, 1479, 1496, 1508, 1550, 1613, 1661, 1709, 1781, 2281, 3031, 3066, 3068, 3148, 3164, 3181, 3184, 3184, 3204, 3210, 3210
Zero-point energy: 534.2 kJ/mol
Entropy at 298.15 K (vibrations below 60 cm^-1 counted as 60): 502.6 J/(mol K)
Rotational constants (GHz): 1.104, 0.259, 0.227